# Conformers (computed, gas phase, atoms numbered as in the SMILES, hydrogens last, ±0.4 kJ/mol)

## O=C(F)C1CC1

{"conformer": "1", "shape": "O1-C2-C4-C5 -33°", "relative_energy_kj_per_mol": 0.0}
{"conformer": "2", "shape": "O1-C2-C4-C5 146°", "relative_energy_kj_per_mol": 1.3}

## CC(=O)C/N=C/C(N)=O

{"conformer": "1", "shape": "C1-C2-C4-N5 -27°; C2-C4-N5-C6 -126°; N5-C6-C7-N8 -1°; C6-C7-N8-H16 3°", "relative_energy_kj_per_mol": 0.0}
{"conformer": "2", "shape": "C1-C2-C4-N5 22°; C2-C4-N5-C6 -122°; N5-C6-C7-N8 1°; C6-C7-N8-H16 3°", "relative_energy_kj_per_mol": 1.6}
{"conformer": "3", "shape": "C1-C2-C4-N5 -157°; C2-C4-N5-C6 -87°; N5-C6-C7-N8 -2°; C6-C7-N8-H16 -4°", "relative_energy_kj_per_mol": 3.2}